## Computed geometry (isolated molecules, Å, at the energy minimum)

### C=C/C=C(\C(N)=O)C(F)(F)F, C6H6F3NO

17
C=C/C=C(\C(N)=O)C(F)(F)F
H 1.5834 -2.0253 -2.8427
N 1.5002 1.5213 0.5113
C 0.6871 -1.7211 -2.3238
F -1.9546 -0.2467 2.4170
C -1.8217 0.4431 1.2865
H -1.3901 -0.9747 -0.8838
F -2.8609 0.1259 0.5053
C -0.4566 -0.5854 -0.4959
H -0.2619 -2.0358 -2.7369
C 0.7459 -0.9837 -1.2081
H 2.2279 2.0378 0.9737
H 1.7035 -0.6807 -0.8078
H 1.1709 1.8510 -0.3767
F -1.9412 1.7420 1.5938
O 0.8938 0.5783 2.4808
C 0.6825 0.7730 1.3033
C -0.5084 0.1809 0.6042

Rotational constants (GHz): 1.407, 0.874, 0.637

### C=C/C=C(/C)C(=O)C(C)C, C9H14O

24
C=C/C=C(/C)C(=O)C(C)C
H -0.3131 -1.8208 -1.1751
O 0.3662 1.7445 -0.3284
C 0.2007 -1.1856 -1.8960
C -2.0095 1.2665 1.3102
H 1.8889 -1.0617 1.7185
C 0.5433 0.5520 -0.1681
H 0.8425 -2.1658 0.8415
H -3.7989 2.2970 1.7643
H 0.4355 -1.6957 2.4913
H 2.6840 1.2410 -1.7704
H 2.4529 -0.0208 -2.9891
C -3.1124 1.5079 2.0323
H 1.2316 1.2383 -2.7568
H 0.6766 -1.8251 -2.6380
C 1.2436 -0.2829 -1.2289
C -1.0914 0.2014 1.6724
H -0.5488 -0.5770 -2.4029
H -1.3878 -0.3829 2.5394
H -1.7787 1.8715 0.4466
H -3.3433 0.9229 2.9132
H 1.9767 -0.9196 -0.7282
C 0.8467 -1.3366 1.5504
C 1.9478 0.5967 -2.2470
C 0.0472 -0.1653 1.0488

Rotational constants (GHz): 2.120, 0.794, 0.689

### C=C/C=C(\C)C(=O)C(C)C, C9H14O

24
C=C/C=C(\C)C(=O)C(C)C
H -2.0588 -2.1568 -1.7614
C -0.3947 -0.2099 2.5400
H -0.3179 0.6938 3.1359
C -0.2521 -1.0471 -1.3045
H 0.6331 3.7016 -0.4371
H -0.6081 -3.1449 -1.6607
C -0.9950 -2.1834 -1.9908
H 1.3806 -1.0120 -2.7244
H 0.6813 4.5741 1.1918
H 0.1228 1.3526 -0.5368
O -0.6414 -2.2171 0.7314
C 0.2326 2.5101 1.2614
C -0.2475 0.0610 1.0740
C 0.0288 1.2692 0.5387
H -0.6665 -0.0981 -1.6467
C 1.2404 -1.0894 -1.6469
C -0.4120 -1.1415 0.2062
H 1.6667 -2.0370 -1.3166
H -0.8719 -2.1082 -3.0709
C 0.5321 3.6587 0.6394
H 0.1400 2.5047 2.3384
H 1.7937 -0.2828 -1.1682
H 0.3684 -0.9142 2.8691
H -1.3545 -0.6836 2.7388

Rotational constants (GHz): 1.988, 0.795, 0.623

### C=C/C=C(/C)C(=O)CC=C, C9H12O

22
C=C/C=C(/C)C(=O)CC=C
H 1.1688 -3.1564 -1.1910
H 0.5918 -0.7755 -1.9307
H 0.4838 2.3655 -0.8889
O -1.7804 -0.0375 1.3309
C -1.0995 -0.4175 0.3978
H -0.6299 1.8080 1.9491
C -0.1295 0.0423 -1.9323
H 0.2015 4.0738 2.3631
C 0.2915 3.6150 1.3899
H 0.2781 0.8523 -2.5330
C 1.3984 -2.8969 -0.1655
C -0.0245 1.7563 -0.1465
C -0.8820 -1.9083 0.1778
H 0.7506 4.1993 0.6028
H 2.3805 -3.1532 0.2042
H 0.7608 -2.0525 1.6384
C -0.1553 2.3722 1.1613
H -1.6285 -2.4191 0.7847
C -0.4139 0.5238 -0.5365
C 0.5017 -2.2953 0.6138
H -1.0289 -2.1771 -0.8680
H -1.0352 -0.3191 -2.4214

Rotational constants (GHz): 2.088, 0.758, 0.704

### C=C/C=C(\C)C(=O)CC=C, C9H12O

22
C=C/C=C(\C)C(=O)CC=C
H 1.4832 -0.7854 -2.5070
H 0.0704 -1.8441 -2.6264
H -2.3108 -4.1850 0.3579
H 1.7684 2.2792 2.8951
C -0.6797 -1.2053 -0.1236
C 0.0302 -0.4458 -0.9840
C 0.4031 -0.8410 -2.3795
H 0.6318 3.5306 0.3386
C -1.9161 -3.1995 0.5535
H -0.0264 -0.1404 -3.0946
C 0.8134 2.7634 1.0794
H 0.5369 0.7031 1.5628
H -0.8920 1.4860 0.9195
H -0.8902 -0.8106 0.8632
H -2.1083 -2.7680 1.5270
C 0.1965 1.4269 0.8208
H -1.0422 -2.9884 -1.3359
O 1.1132 1.5941 -1.3732
H 1.9769 4.0175 2.3060
C -1.2153 -2.5301 -0.3721
C 1.5567 3.0350 2.1497
C 0.5002 0.9078 -0.5772

Rotational constants (GHz): 2.200, 0.675, 0.529

### C=C/C=C(/C)C(=O)Oc1ccccc1, C12H12O2

26
C=C/C=C(/C)C(=O)Oc1ccccc1
H -0.8184 1.8709 4.5489
C -0.0727 3.4586 1.6501
C -0.2558 2.4085 0.7589
H -0.0979 2.5410 -0.3005
H -2.0381 -2.6465 -1.8433
C -0.8410 0.9634 2.6090
C 1.8958 -1.9565 -2.2636
H -2.0979 -2.1310 -0.1520
C -0.6592 2.0234 3.4912
H 0.2278 4.4265 1.2755
C -0.3672 -1.4637 -1.2404
C -0.6359 1.1706 1.2552
C 0.4718 -2.1409 -2.0530
C -1.8224 -1.8274 -1.1610
O -0.9034 0.1049 0.4013
H 2.4016 -1.1831 -1.7081
H 2.0634 -3.5062 -3.6932
H -2.4556 -0.9800 -1.4199
H 3.6250 -2.6025 -3.2931
C -0.2725 3.2702 3.0144
H 0.0282 -2.9448 -2.6333
C 0.1128 -0.3412 -0.3951
C 2.5655 -2.7299 -3.1300
H -0.1282 4.0919 3.7006
H -1.1413 -0.0147 2.9554
O 1.2154 0.1385 -0.3741

Rotational constants (GHz): 1.747, 0.327, 0.297